Computed conformers (isolated molecules, atoms numbered as in the SMILES, hydrogens last, machine-learned potential, ±0.1 kcal/mol)

**C1CCCN(CC[C@@H]2CCNCSC2)CC1**

conformer: shape | relative energy (kcal/mol)
1: C4-N5-C6-C7 -74°; N5-C6-C7-C8 -77°; C6-C7-C8-C9 -164° | 0.00
2: C4-N5-C6-C7 157°; N5-C6-C7-C8 -59°; C6-C7-C8-C9 -72° | 0.95
3: C4-N5-C6-C7 -161°; N5-C6-C7-C8 168°; C6-C7-C8-C9 -172° | 1.60
4: C4-N5-C6-C7 -75°; N5-C6-C7-C8 -57°; C6-C7-C8-C9 77° | 1.66
5: C4-N5-C6-C7 -159°; N5-C6-C7-C8 -179°; C6-C7-C8-C9 -58° | 1.71

**C[C@@H](CCl)C(=O)OO**

1: C1-C2-C3-Cl4 -175°; C1-C2-C5-O6 -73°; C2-C5-O7-O8 -177°; C5-O7-O8-H15 -2°; hydrogen bond O8-H···O6 1.85 Å | 0.00
2: C1-C2-C3-Cl4 -66°; C1-C2-C5-O6 -86°; C2-C5-O7-O8 -176°; C5-O7-O8-H15 -2°; hydrogen bond O8-H···O6 1.85 Å | 0.46
3: C1-C2-C3-Cl4 -178°; C1-C2-C5-O6 98°; C2-C5-O7-O8 177°; C5-O7-O8-H15 2°; hydrogen bond O8-H···O6 1.84 Å | 1.23
4: C1-C2-C3-Cl4 -67°; C1-C2-C5-O6 80°; C2-C5-O7-O8 177°; C5-O7-O8-H15 1°; hydrogen bond O8-H···O6 1.84 Å | 1.33

**C[S@@](=O)[C@H](CC#N)CC=O**

1: C1-S2-C4-C5 -85°; S2-C4-C5-C6 -180°; S2-C4-C8-C9 -73°; C4-C8-C9-O10 -3° | 0.00
2: C1-S2-C4-C5 -64°; S2-C4-C5-C6 88°; S2-C4-C8-C9 -168°; C4-C8-C9-O10 2° | 0.55
3: C1-S2-C4-C5 -158°; S2-C4-C5-C6 -74°; S2-C4-C8-C9 -172°; C4-C8-C9-O10 5° | 0.78

**N[C@@H]1Nc2nncnc2[C@@H](CC(=O)Oc2cc3cnncc3o2)N1**

1: H25-N1-C2-N3 -167°; C9-C10-C11-C12 60°; C10-C11-C12-O13 15°; C11-C12-O14-C15 -178°; C12-O14-C15-C16 -3°; hydrogen bond N24-H···O13 2.23 Å | 0.00
2: H25-N1-C2-N3 -47°; C9-C10-C11-C12 57°; C10-C11-C12-O13 22°; C11-C12-O14-C15 -179°; C12-O14-C15-C16 -103°; hydrogen bond N24-H···O13 2.24 Å | 0.53
3: H25-N1-C2-N3 -167°; C9-C10-C11-C12 -68°; C10-C11-C12-O13 -38°; C11-C12-O14-C15 -178°; C12-O14-C15-C16 5° | 1.79
4: H25-N1-C2-N3 -178°; C9-C10-C11-C12 -166°; C10-C11-C12-O13 32°; C11-C12-O14-C15 -177°; C12-O14-C15-C16 -6° | 2.11
5: H25-N1-C2-N3 -54°; C9-C10-C11-C12 -62°; C10-C11-C12-O13 143°; C11-C12-O14-C15 176°; C12-O14-C15-C16 4° | 2.20